Enthalpies of isomers (computed, isolated molecules, 298.15 K)

**C9H8ClF3 (±0.6 kcal/mol)**

| isomer | enthalpy above the lowest of these (kcal/mol) |
| --- | --- |
| FC(F)(F)CCc1ccc(Cl)cc1 | 0.0 |
| Fc1ccc(C[C@@H](Cl)C(F)F)cc1 | 14.5 |
| C[C@@H](Cl)c1ccc(C(F)(F)F)cc1 | 1.7 |

**C7H12O2 (±0.19 kcal/mol)**

| isomer | enthalpy above the lowest of these (kcal/mol) |
| --- | --- |
| CC(=O)C/C=C/[C@@H](C)O | 0.5 |
| CC(=O)C/C=C\[C@@H](C)O | 0.0 |

**C12H14O2S (±0.2 kcal/mol)**

| isomer | enthalpy above the lowest of these (kcal/mol) |
| --- | --- |
| C=C[C@@H](C[C@H](C=C)c1cccs1)C(=O)O | 0.0 |
| C=C[C@H](C[C@H](C=C)C(=O)O)c1cccs1 | 0.1 |

**C14H15N (±0.2 kcal/mol)**

| isomer | enthalpy above the lowest of these (kcal/mol) |
| --- | --- |
| C=C[C@@H]1CC[C@@H](c2ccc(C#N)cc2)C1 | 0.0 |
| C=C[C@@H]1CC[C@H](c2ccc(C#N)cc2)C1 | 0.0 |

**C6H11ClO2 (±0.19 kcal/mol)**

| isomer | enthalpy above the lowest of these (kcal/mol) |
| --- | --- |
| C=C(C)[C@@H](O)[C@H](O)CCl | 0.4 |
| C=C(C)[C@@H](O)[C@@H](O)CCl | 0.0 |

**C6H12ClNOS (±0.2 kcal/mol)**

| isomer | enthalpy above the lowest of these (kcal/mol) |
| --- | --- |
| CS[C@@H]1CN(CCO)[C@H]1Cl | 0.0 |
| CS[C@@H]1CN(CCO)[C@@H]1Cl | 1.5 |